## Conformers of C=CN1C[C@@H](C(F)(F)F)CC1=O, computed (isolated molecules, atoms numbered as in the SMILES, hydrogens last, from a machine-learned potential, ±0.004 eV)

| conformer | shape | ΔE (eV) |
| --- | --- | --- |
| 1 | C1-C2-N3-C4 0°; C4-C5-C6-F7 62° | 0.000 |
| 2 | C1-C2-N3-C4 0°; C4-C5-C6-F7 59° | 0.012 |
| 3 | C1-C2-N3-C4 -177°; C4-C5-C6-F7 -59° | 0.148 |
| 4 | C1-C2-N3-C4 177°; C4-C5-C6-F7 -62° | 0.165 |